A relaxed molecule: computed positions (Å); atoms in the order of the SMILES, hydrogens last

## C[S@@](=O)C(=O)CCC(=O)Cc1ccccc1

C1: at (-1.457, -1.615, -4.082)
S2: at (0.329, -1.547, -4.309)
O3: at (0.703, -0.139, -4.591)
C4: at (0.650, -1.872, -2.511)
O5: at (0.385, -2.955, -2.063)
C6: at (1.289, -0.734, -1.766)
C7: at (0.986, -0.824, -0.285)
C8: at (-0.492, -0.650, -0.012)
O9: at (-1.288, -0.489, -0.912)
C10: at (-0.925, -0.658, 1.439)
C11: at (-0.417, 0.574, 2.149)
C12: at (0.553, 0.485, 3.145)
C13: at (1.032, 1.633, 3.770)
C14: at (0.548, 2.881, 3.399)
C15: at (-0.420, 2.979, 2.403)
C16: at (-0.899, 1.831, 1.782)
H17: at (-1.750, -0.837, -3.381)
H18: at (-1.896, -1.449, -5.063)
H19: at (-1.711, -2.603, -3.706)
H20: at (0.949, 0.202, -2.207)
H21: at (2.364, -0.793, -1.954)
H22: at (1.287, -1.793, 0.119)
H23: at (1.532, -0.065, 0.276)
H24: at (-2.013, -0.699, 1.458)
H25: at (-0.528, -1.552, 1.924)
H26: at (0.931, -0.486, 3.437)
H27: at (1.782, 1.550, 4.544)
H28: at (0.919, 3.773, 3.883)
H29: at (-0.801, 3.946, 2.111)
H30: at (-1.649, 1.908, 1.005)